Computed positions (Å), relaxed molecules. Atoms in the order of the SMILES, hydrogens last

C/C(=C\CO)c1ccc(F)cc1:

{"atoms": ["C", "C", "C", "C", "O", "C", "C", "C", "C", "F", "C", "C", "H", "H", "H", "H", "H", "H", "H", "H", "H", "H", "H"],
 "positions": [[0.189, -1.921, -0.909], [-0.006, -0.829, 0.107], [-0.124, -1.046, 1.429], [-0.022, -2.351, 2.147], [0.977, -2.305, 3.163], [-0.105, 0.552, -0.427], [-0.658, 0.791, -1.688], [-0.776, 2.079, -2.196], [-0.315, 3.135, -1.432], [-0.416, 4.383, -1.917], [0.257, 2.944, -0.188], [0.361, 1.65, 0.304], [0.507, -2.853, -0.451], [0.936, -1.625, -1.644], [-0.736, -2.122, -1.449], [-0.311, -0.198, 2.077], [-0.951, -2.56, 2.676], [0.161, -3.182, 1.466], [1.803, -2.054, 2.743], [-1.02, -0.035, -2.283], [-1.212, 2.27, -3.165], [0.624, 3.792, 0.37], [0.832, 1.489, 1.265]]}

Bonds of each atom but hydrogen, with their lengths:
C1: C2 1.504, H13 1.086, H14 1.089, H15 1.090
C2: C1 1.504, C3 1.345, C6 1.484
C3: C2 1.345, C4 1.493, H16 1.084
C4: C3 1.493, O5 1.426, H17 1.089, H18 1.090
O5: C4 1.426, H19 0.960
C6: C2 1.484, C7 1.398, C12 1.399
C7: C6 1.398, C8 1.390, H20 1.080
C8: C7 1.390, C9 1.383, H21 1.080
C9: C8 1.383, F10 1.343, C11 1.382
F10: C9 1.343
C11: C9 1.382, C12 1.388, H22 1.079
C12: C6 1.399, C11 1.388, H23 1.082

Double bond: C2=C3
Aromatic bonds: C6:C7, C6:C12, C7:C8, C8:C9, C9:C11, C11:C12

C2=C3 E: C6 and C4 on opposite sides

C=CC(C=C)S/C=C\c1ccc(C#N)cc1:

{"atoms": ["C", "C", "C", "C", "C", "S", "C", "C", "C", "C", "C", "C", "C", "N", "C", "C", "H", "H", "H", "H", "H", "H", "H", "H", "H", "H", "H", "H", "H"],
 "positions": [[-2.646, 0.66, -3.39], [-2.466, 1.266, -2.217], [-2.573, 0.567, -0.906], [-3.574, 1.161, 0.044], [-4.425, 2.137, -0.261], [-0.961, 0.604, -0.025], [-0.025, -0.397, -1.099], [1.173, -0.966, -0.867], [2.003, -0.918, 0.333], [2.992, -1.899, 0.489], [3.802, -1.935, 1.61], [3.646, -0.968, 2.605], [4.48, -0.997, 3.771], [5.154, -1.023, 4.712], [2.684, 0.031, 2.457], [1.874, 0.056, 1.332], [-2.547, 1.197, -4.322], [-2.908, -0.389, -3.443], [-2.202, 2.317, -2.177], [-2.809, -0.488, -1.061], [-3.58, 0.73, 1.039], [-4.453, 2.584, -1.246], [-5.127, 2.504, 0.472], [-0.488, -0.552, -2.066], [1.566, -1.573, -1.673], [3.115, -2.649, -0.281], [4.555, -2.702, 1.722], [2.579, 0.788, 3.221], [1.159, 0.858, 1.227]]}

Bonds of each atom but hydrogen, with their lengths:
C1: C2 1.333, H17 1.080, H18 1.083
C2: C1 1.333, C3 1.490, H19 1.084
C3: C2 1.490, C4 1.502, S6 1.837, H20 1.092
C4: C3 1.502, C5 1.330, H21 1.084
C5: C4 1.330, H22 1.082, H23 1.079
S6: C3 1.837, C7 1.741
C7: S6 1.741, C8 1.346, H24 1.083
C8: C7 1.346, C9 1.460, H25 1.083
C9: C8 1.460, C10 1.402, C16 1.401
C10: C9 1.402, C11 1.383, H26 1.082
C11: C10 1.383, C12 1.396, H27 1.081
C12: C11 1.396, C13 1.434, C15 1.395
C13: C12 1.434, N14 1.158
N14: C13 1.158
C15: C12 1.395, C16 1.386, H28 1.081
C16: C9 1.401, C15 1.386, H29 1.080

Double bonds: C1=C2, C4=C5, C7=C8
Triple bond: C13#N14
Aromatic bonds: C9:C10, C9:C16, C10:C11, C11:C12, C12:C15, C15:C16

C7=C8 Z: S6 and C9 on the same side

FC(F)(F)OC/C=C/Cl:

{"atoms": ["F", "C", "F", "F", "O", "C", "C", "C", "Cl", "H", "H", "H", "H"],
 "positions": [[2.049, -0.443, -1.727], [1.473, -1.202, -0.788], [1.244, -2.395, -1.3], [2.365, -1.329, 0.2], [0.308, -0.696, -0.364], [0.398, 0.608, 0.223], [-0.964, 1.047, 0.635], [-2.057, 0.314, 0.469], [-3.613, 0.867, 0.961], [0.819, 1.303, -0.505], [1.063, 0.569, 1.087], [-1.027, 2.027, 1.091], [-2.056, -0.666, 0.021]]}

Bonds of each atom but hydrogen, with their lengths:
F1: C2 1.338
C2: F1 1.338, F3 1.318, F4 1.337, O5 1.339
F3: C2 1.318
F4: C2 1.337
O5: C2 1.339, C6 1.433
C6: O5 1.433, C7 1.489, H10 1.091, H11 1.091
C7: C6 1.489, C8 1.326, H12 1.083
C8: C7 1.326, Cl9 1.723, H13 1.078
Cl9: C8 1.723

Double bond: C7=C8

C7=C8 E: C6 and Cl9 on opposite sides